Bond dissociation enthalpies, calculated (gas phase, 298.15 K, some bonds left out, machine-learned potential, ±0.02 eV)

**CC(C)c1cscc1C(F)(F)F**

{"bond": "C-C", "radicals_formed": "[CH3] + C[CH]c1cscc1C(F)(F)F", "bond_dissociation_enthalpy_ev": 3.322}
{"bond": "C-C", "radicals_formed": "C[CH]C + FC(F)(F)c1[c]csc1", "bond_dissociation_enthalpy_ev": 4.542}
{"bond": "C-C", "radicals_formed": "CC(C)c1[c]csc1 + F[C](F)F", "bond_dissociation_enthalpy_ev": 4.863}
{"bond": "C-F", "radicals_formed": "CC(C)c1cscc1[C](F)F + [F]", "bond_dissociation_enthalpy_ev": 5.233}
{"bond": "C-H", "radicals_formed": "[CH2]C(C)c1cscc1C(F)(F)F + [H]", "bond_dissociation_enthalpy_ev": 4.399}
{"bond": "C-H", "radicals_formed": "C[C](C)c1cscc1C(F)(F)F + [H]", "bond_dissociation_enthalpy_ev": 3.893}
{"bond": "C-H", "radicals_formed": "CC(C)c1[c]scc1C(F)(F)F + [H]", "bond_dissociation_enthalpy_ev": 5.108}
{"bond": "C-H", "radicals_formed": "CC(C)c1cs[c]c1C(F)(F)F + [H]", "bond_dissociation_enthalpy_ev": 5.166}

**C#CCNC(=O)NCC**

{"bond": "C-C", "radicals_formed": "[C]#C + [CH2]NC(=O)NCC", "bond_dissociation_enthalpy_ev": 5.037}
{"bond": "C-N", "radicals_formed": "C#C[CH2] + CCNC([NH])=O", "bond_dissociation_enthalpy_ev": 3.327}
{"bond": "C-N", "radicals_formed": "C#CC[NH] + CCN[C]=O", "bond_dissociation_enthalpy_ev": 4.060}
{"bond": "C-N", "radicals_formed": "C#CCN[C]=O + CC[NH]", "bond_dissociation_enthalpy_ev": 4.080}
{"bond": "C-N", "radicals_formed": "C#CCNC([NH])=O + [CH2]C", "bond_dissociation_enthalpy_ev": 3.931}
{"bond": "C-C", "radicals_formed": "C#CCNC(=O)N[CH2] + [CH3]", "bond_dissociation_enthalpy_ev": 3.631}
{"bond": "C-H", "radicals_formed": "[C]#CCNC(=O)NCC + [H]", "bond_dissociation_enthalpy_ev": 5.766}
{"bond": "C-H", "radicals_formed": "C#C[CH]NC(=O)NCC + [H]", "bond_dissociation_enthalpy_ev": 3.575}
{"bond": "N-H", "radicals_formed": "C#CC[N]C(=O)NCC + [H]", "bond_dissociation_enthalpy_ev": 4.409}
{"bond": "N-H", "radicals_formed": "C#CCNC(=O)[N]CC + [H]", "bond_dissociation_enthalpy_ev": 4.422}
{"bond": "C-H", "radicals_formed": "C#CCNC(=O)N[CH]C + [H]", "bond_dissociation_enthalpy_ev": 4.024}
{"bond": "C-H", "radicals_formed": "C#CCNC(=O)NC[CH2] + [H]", "bond_dissociation_enthalpy_ev": 4.430}

**CC(C)(C)C1CCN(C(N)=O)C(=O)C1**

{"bond": "C-C", "radicals_formed": "[CH3] + C[C](C)C1CCN(C(N)=O)C(=O)C1", "bond_dissociation_enthalpy_ev": 3.745}
{"bond": "C-C", "radicals_formed": "C[C](C)C + NC(=O)N1CC[CH]CC1=O", "bond_dissociation_enthalpy_ev": 3.580}
{"bond": "C-N", "radicals_formed": "CC(C)(C)C1CC[N]C(=O)C1 + N[C]=O", "bond_dissociation_enthalpy_ev": 4.351}
{"bond": "C-N", "radicals_formed": "CC(C)(C)C1CCN([C]=O)C(=O)C1 + [NH2]", "bond_dissociation_enthalpy_ev": 4.487}
{"bond": "C-H", "radicals_formed": "[CH2]C(C)(C)C1CCN(C(N)=O)C(=O)C1 + [H]", "bond_dissociation_enthalpy_ev": 4.408}
{"bond": "C-H", "radicals_formed": "CC(C)(C)[C]1CCN(C(N)=O)C(=O)C1 + [H]", "bond_dissociation_enthalpy_ev": 4.130}
{"bond": "C-H", "radicals_formed": "CC(C)(C)C1[CH]CN(C(N)=O)C(=O)C1 + [H]", "bond_dissociation_enthalpy_ev": 4.247}
{"bond": "C-H", "radicals_formed": "CC(C)(C)C1C[CH]N(C(N)=O)C(=O)C1 + [H]", "bond_dissociation_enthalpy_ev": 4.090}
{"bond": "N-H", "radicals_formed": "CC(C)(C)C1CCN(C([NH])=O)C(=O)C1 + [H]", "bond_dissociation_enthalpy_ev": 4.933}
{"bond": "C-H", "radicals_formed": "CC(C)(C)C1[CH]C(=O)N(C(N)=O)CC1 + [H]", "bond_dissociation_enthalpy_ev": 3.978}

**C#CCOC(=O)C(O)C(=O)O**

{"bond": "C-C", "radicals_formed": "[C]#C + [CH2]OC(=O)C(O)C(=O)O", "bond_dissociation_enthalpy_ev": 5.277}
{"bond": "C-O", "radicals_formed": "C#C[CH2] + [O]C(=O)C(O)C(=O)O", "bond_dissociation_enthalpy_ev": 3.341}
{"bond": "C-O", "radicals_formed": "C#CC[O] + O=[C]C(O)C(=O)O", "bond_dissociation_enthalpy_ev": 4.354}
{"bond": "C-C", "radicals_formed": "C#CCO[C]=O + O=C(O)[CH]O", "bond_dissociation_enthalpy_ev": 3.232}
{"bond": "C-O", "radicals_formed": "C#CCOC(=O)[CH]C(=O)O + [OH]", "bond_dissociation_enthalpy_ev": 3.751}
{"bond": "C-C", "radicals_formed": "C#CCOC(=O)[CH]O + O=[C]O", "bond_dissociation_enthalpy_ev": 3.190}
{"bond": "C-O", "radicals_formed": "C#CCOC(=O)C(O)[C]=O + [OH]", "bond_dissociation_enthalpy_ev": 4.745}
{"bond": "C-H", "radicals_formed": "[C]#CCOC(=O)C(O)C(=O)O + [H]", "bond_dissociation_enthalpy_ev": 5.811}
{"bond": "C-H", "radicals_formed": "C#C[CH]OC(=O)C(O)C(=O)O + [H]", "bond_dissociation_enthalpy_ev": 3.868}
{"bond": "C-H", "radicals_formed": "C#CCOC(=O)[C](O)C(=O)O + [H]", "bond_dissociation_enthalpy_ev": 3.644}
{"bond": "O-H", "radicals_formed": "C#CCOC(=O)C([O])C(=O)O + [H]", "bond_dissociation_enthalpy_ev": 4.843}
{"bond": "O-H", "radicals_formed": "C#CCOC(=O)C(O)C([O])=O + [H]", "bond_dissociation_enthalpy_ev": 4.838}

**CC(=O)NCOC=CN(C)C**

{"bond": "C-C", "radicals_formed": "[CH3] + CN(C)C=COCN[C]=O", "bond_dissociation_enthalpy_ev": 3.848}
{"bond": "C-N", "radicals_formed": "C[C]=O + CN(C)C=COC[NH]", "bond_dissociation_enthalpy_ev": 4.212}
{"bond": "C-N", "radicals_formed": "CC([NH])=O + [CH2]OC=CN(C)C", "bond_dissociation_enthalpy_ev": 4.203}
{"bond": "C-O", "radicals_formed": "[CH2]NC(C)=O + CN(C)C=C[O]", "bond_dissociation_enthalpy_ev": 1.982}
{"bond": "C-O", "radicals_formed": "CC(=O)NC[O] + [CH]=CN(C)C", "bond_dissociation_enthalpy_ev": 4.222}
{"bond": "C-N", "radicals_formed": "[CH]=COCNC(C)=O + C[N]C", "bond_dissociation_enthalpy_ev": 4.054}
{"bond": "C-N", "radicals_formed": "C[N]C=COCNC(C)=O + [CH3]", "bond_dissociation_enthalpy_ev": 2.609}
{"bond": "C-H", "radicals_formed": "[CH2]C(=O)NCOC=CN(C)C + [H]", "bond_dissociation_enthalpy_ev": 4.305}
{"bond": "N-H", "radicals_formed": "CC(=O)[N]COC=CN(C)C + [H]", "bond_dissociation_enthalpy_ev": 4.775}
{"bond": "C-H", "radicals_formed": "CC(=O)N[CH]OC=CN(C)C + [H]", "bond_dissociation_enthalpy_ev": 4.153}
{"bond": "C-H", "radicals_formed": "CC(=O)NCO[C]=CN(C)C + [H]", "bond_dissociation_enthalpy_ev": 4.720}
{"bond": "C-H", "radicals_formed": "CC(=O)NCOC=[C]N(C)C + [H]", "bond_dissociation_enthalpy_ev": 4.550}
{"bond": "C-H", "radicals_formed": "[CH2]N(C)C=COCNC(C)=O + [H]", "bond_dissociation_enthalpy_ev": 3.951}

**C#CCC(=O)COC(C)=O**

{"bond": "C-C", "radicals_formed": "[C]#C + [CH2]C(=O)COC(C)=O", "bond_dissociation_enthalpy_ev": 5.142}
{"bond": "C-C", "radicals_formed": "C#C[CH2] + CC(=O)OC[C]=O", "bond_dissociation_enthalpy_ev": 3.151}
{"bond": "C-C", "radicals_formed": "C#CC[C]=O + [CH2]OC(C)=O", "bond_dissociation_enthalpy_ev": 3.615}
{"bond": "C-O", "radicals_formed": "C#CCC([CH2])=O + CC([O])=O", "bond_dissociation_enthalpy_ev": 3.526}
{"bond": "C-O", "radicals_formed": "C#CCC(=O)C[O] + C[C]=O", "bond_dissociation_enthalpy_ev": 4.347}
{"bond": "C-C", "radicals_formed": "C#CCC(=O)CO[C]=O + [CH3]", "bond_dissociation_enthalpy_ev": 4.184}
{"bond": "C-H", "radicals_formed": "[C]#CCC(=O)COC(C)=O + [H]", "bond_dissociation_enthalpy_ev": 5.802}
{"bond": "C-H", "radicals_formed": "C#C[CH]C(=O)COC(C)=O + [H]", "bond_dissociation_enthalpy_ev": 3.665}
{"bond": "C-H", "radicals_formed": "C#CCC(=O)[CH]OC(C)=O + [H]", "bond_dissociation_enthalpy_ev": 3.917}
{"bond": "C-H", "radicals_formed": "C#CCC(=O)COC([CH2])=O + [H]", "bond_dissociation_enthalpy_ev": 4.284}

**C=CC=C(OC)C(=O)Br**

{"bond": "C-C", "radicals_formed": "[CH]=C + [CH]=C(OC)C(=O)Br", "bond_dissociation_enthalpy_ev": 5.100}
{"bond": "C-O", "radicals_formed": "C=CC=[C]C(=O)Br + C[O]", "bond_dissociation_enthalpy_ev": 4.217}
{"bond": "C-O", "radicals_formed": "C=CC=C([O])C(=O)Br + [CH3]", "bond_dissociation_enthalpy_ev": 2.392}
{"bond": "C-Br", "radicals_formed": "C=CC=C([C]=O)OC + [Br]", "bond_dissociation_enthalpy_ev": 2.921}
{"bond": "C-H", "radicals_formed": "[CH]=CC=C(OC)C(=O)Br + [H]", "bond_dissociation_enthalpy_ev": 4.858}
{"bond": "C-H", "radicals_formed": "C=[C]C=C(OC)C(=O)Br + [H]", "bond_dissociation_enthalpy_ev": 4.147}
{"bond": "C-H", "radicals_formed": "C=C[C]=C(OC)C(=O)Br + [H]", "bond_dissociation_enthalpy_ev": 4.521}
{"bond": "C-H", "radicals_formed": "[CH2]OC(=CC=C)C(=O)Br + [H]", "bond_dissociation_enthalpy_ev": 4.263}

**O=CC=CC=CC(F)(F)F**

{"bond": "C-C", "radicals_formed": "[CH]=O + [CH]=CC=CC(F)(F)F", "bond_dissociation_enthalpy_ev": 4.232}
{"bond": "C-C", "radicals_formed": "[CH]=CC=O + [CH]=CC(F)(F)F", "bond_dissociation_enthalpy_ev": 5.152}
{"bond": "C-C", "radicals_formed": "[CH]=CC=CC=O + F[C](F)F", "bond_dissociation_enthalpy_ev": 4.730}
{"bond": "C-F", "radicals_formed": "O=CC=CC=C[C](F)F + [F]", "bond_dissociation_enthalpy_ev": 4.683}
{"bond": "C-H", "radicals_formed": "O=[C]C=CC=CC(F)(F)F + [H]", "bond_dissociation_enthalpy_ev": 3.932}
{"bond": "C-H", "radicals_formed": "O=C[C]=CC=CC(F)(F)F + [H]", "bond_dissociation_enthalpy_ev": 4.930}
{"bond": "C-H", "radicals_formed": "O=CC=[C]C=CC(F)(F)F + [H]", "bond_dissociation_enthalpy_ev": 4.460}
{"bond": "C-H", "radicals_formed": "O=CC=C[C]=CC(F)(F)F + [H]", "bond_dissociation_enthalpy_ev": 4.354}
{"bond": "C-H", "radicals_formed": "O=CC=CC=[C]C(F)(F)F + [H]", "bond_dissociation_enthalpy_ev": 4.968}